Computed torsional profiles of COC(=O)C1=NCCO1 (isolated molecules, the rest relaxed at each angle, atoms numbered as in the SMILES, hydrogens last, ±0.4 kJ/mol)

O2-C3-C5-N6 angle (degrees): relative energy (kJ/mol)
- 0: 0.0
- 60: 4.3
- 120: 5.5
- 180: 2.7
- 240: 5.5
- 300: 4.3